Reaction thermochemistry (computed, gas phase, 298.15 K, ±0.7 kcal/mol)

reaction	type	heat of reaction (kcal/mol)	Gibbs energy of reaction (kcal/mol)
Cc1ccc(COP(=O)(O)O)cc1 + O (water) → Cc1ccc(CO)cc1 + O=P(O)(O)O (phosphoric acid)	hydrolysis of the phosphate	3.9	2.0
Cc1ccc(COP(=O)(O)O)cc1 + ClCl (chlorine) → Cc1ccc(C(Cl)OP(=O)(O)O)cc1 + Cl (hydrogen chloride)	chlorination of a saturated carbon	-29.9	-29.1
Cc1ccc(COP(=O)(O)O)cc1 + C (methane) → COP(=O)(O)O (methyl phosphate) + Cc1ccc(C)cc1	exchange of groups with methane	5.4	2.0
Cc1ccc(COP(=O)(O)O)cc1 + ClCl (chlorine) → O=P(O)(O)OCc1ccc(CCl)cc1 + Cl (hydrogen chloride)	chlorination of a saturated carbon	-26.5	-25.5
Cc1ccc(COP(=O)(O)O)cc1 + O[N+](=O)[O-] (nitric acid) → Cc1ccc(COP(=O)(O)O)cc1[N+](=O)[O-] + O (water)	nitration of the aromatic ring with nitric acid	-27.7	-25.4
Cc1ccc(COP(=O)(O)O)cc1 + O[N+](=O)[O-] (nitric acid) → Cc1ccc(COP(=O)(O)O)c([N+](=O)[O-])c1 + O (water)	nitration of the aromatic ring with nitric acid	-28.5	-25.9
Cc1ccc(COP(=O)(O)O)cc1 + ClCl (chlorine) → Cc1ccc(COP(=O)(O)O)cc1Cl + Cl (hydrogen chloride)	chlorination of the aromatic ring	-29.3	-28.1
Cc1ccc(COP(=O)(O)O)cc1 + ClCl (chlorine) → Cc1ccc(COP(=O)(O)O)c(Cl)c1 + Cl (hydrogen chloride)	chlorination of the aromatic ring	-28.4	-27.8
C=CC(CC=O)C(=O)O + [H][H] (hydrogen) → C=CC(CCO)C(=O)O	hydrogenation of the C=O bond	-16.2	-7.2
C=CC(CC=O)C(=O)O + C=CC=C (1,3-butadiene) → O=CCC(C(=O)O)C1CC=CCC1	Diels-Alder reaction with 1,3-butadiene	-39.8	-24.7
C=CC(CC=O)C(=O)O + C#N (hydrogen cyanide) → C=CC(CC(O)C#N)C(=O)O	addition of hydrogen cyanide to the carbonyl group	-12.6	-0.7
C=CC(CC=O)C(=O)O + Br (hydrogen bromide) → O=CCC(CCBr)C(=O)O	addition of hydrogen bromide to the C=C bond	-17.4	-5.9
C=CC(CC=O)C(=O)O + O (water) → O=CCC(CCO)C(=O)O	addition of water to the C=C bond	-9.3	2.8
C=CC(CC=O)C(=O)O + ClCl (chlorine) → C=CC(Cl)(CC=O)C(=O)O + Cl (hydrogen chloride)	chlorination of a saturated carbon	-25.0	-23.7
C=CC(CC=O)C(=O)O + CN (methylamine) → C=CC(CC=O)C(=O)NC + O (water)	condensation of the acid with methylamine	-8.0	-7.2
C=CC(CC=O)C(=O)O + Br (hydrogen bromide) → CC(Br)C(CC=O)C(=O)O	addition of hydrogen bromide to the C=C bond	-18.8	-7.7
N#CC1CCC(C(=O)O)C1 → N#CC1CCCC1 (cyanocyclopentane) + O=C=O (carbon dioxide)	loss of carbon dioxide	-5.5	-16.7
N#CC1CCC(C(=O)O)C1 + ClCl (chlorine) → N#CC1CCC(C(=O)O)C1Cl + Cl (hydrogen chloride)	chlorination of a saturated carbon	-28.1	-27.7
N#CC1CCC(C(=O)O)C1 + O (water) → NC(=O)C1CCC(C(=O)O)C1	addition of water to the C≡N bond	-19.2	-7.2
N#CC1CCC(C(=O)O)C1 + C (methane) → CC1CCC(C#N)C1 + O=CO (formic acid)	exchange of groups with methane	9.1	6.9
N#CC1CCC(C(=O)O)C1 + C (methane) → C#N (hydrogen cyanide) + CC1CCC(C(=O)O)C1	exchange of groups with methane	9.2	8.7
N#CC1CCC(C(=O)O)C1 + CN (methylamine) → CNC(=O)C1CCC(C#N)C1 + O (water)	condensation of the acid with methylamine	-7.4	-7.0
N#CC1CCC(C(=O)O)C1 + ClCl (chlorine) → N#CC1CC(Cl)C(C(=O)O)C1 + Cl (hydrogen chloride)	chlorination of a saturated carbon	-29.5	-28.9
N#CC1CCC(C(=O)O)C1 + CO (methanol) → COC(=O)C1CCC(C#N)C1 + O (water)	esterification with methanol	-5.2	-3.9